## Conformers (calculated, gas phase, atoms numbered as in the SMILES, hydrogens last, from a machine-learned potential, ±0.4 kJ/mol)

### O=CCOCC(F)F

| conformer | shape | relative energy (kJ/mol) |
| --- | --- | --- |
| 1 | O1-C2-C3-O4 -5°; C2-C3-O4-C5 72°; C3-O4-C5-C6 95°; O4-C5-C6-F7 174° | 0.00 |
| 2 | O1-C2-C3-O4 3°; C2-C3-O4-C5 -73°; C3-O4-C5-C6 -178°; O4-C5-C6-F7 68° | 0.72 |
| 3 | O1-C2-C3-O4 175°; C2-C3-O4-C5 177°; C3-O4-C5-C6 -180°; O4-C5-C6-F7 -174° | 1.53 |
| 4 | O1-C2-C3-O4 -170°; C2-C3-O4-C5 -160°; C3-O4-C5-C6 -81°; O4-C5-C6-F7 68° | 2.27 |
| 5 | O1-C2-C3-O4 -161°; C2-C3-O4-C5 75°; C3-O4-C5-C6 -174°; O4-C5-C6-F7 71° | 3.42 |

### C=Cc1cocc1C1CC1

| conformer | shape | relative energy (kJ/mol) |
| --- | --- | --- |
| 1 | C1-C2-C3-C4 176°; C6-C7-C8-C9 -98° | 0.00 |
| 2 | C1-C2-C3-C4 0°; C6-C7-C8-C9 99° | 5.49 |
| 3 | C1-C2-C3-C4 -37°; C6-C7-C8-C9 150° | 9.72 |
| 4 | C1-C2-C3-C4 -3°; C6-C7-C8-C9 -143° | 12.42 |

### CCOc1cccc(C(C)C)c1

| conformer | shape | relative energy (kJ/mol) |
| --- | --- | --- |
| 1 | C1-C2-O3-C4 180°; C2-O3-C4-C5 180°; C7-C8-C9-C10 -118° | 0.00 |
| 2 | C1-C2-O3-C4 -179°; C2-O3-C4-C5 -1°; C7-C8-C9-C10 62° | 0.08 |
| 3 | C1-C2-O3-C4 180°; C2-O3-C4-C5 0°; C7-C8-C9-C10 -117° | 0.22 |
| 4 | C1-C2-O3-C4 -180°; C2-O3-C4-C5 180°; C7-C8-C9-C10 -62° | 0.86 |
| 5 | C1-C2-O3-C4 -80°; C2-O3-C4-C5 -180°; C7-C8-C9-C10 -115° | 4.77 |

### N#CCC[C@H](F)C=O

| conformer | shape | relative energy (kJ/mol) |
| --- | --- | --- |
| 1 | C2-C3-C4-C5 -61°; C3-C4-C5-F6 -61°; C4-C5-C7-O8 -45° | 0.00 |
| 2 | C2-C3-C4-C5 179°; C3-C4-C5-F6 -62°; C4-C5-C7-O8 -56° | 3.18 |
| 3 | C2-C3-C4-C5 -177°; C3-C4-C5-F6 58°; C4-C5-C7-O8 -37° | 3.32 |
| 4 | C2-C3-C4-C5 60°; C3-C4-C5-F6 -166°; C4-C5-C7-O8 -33° | 3.73 |